Computed conformers (gas phase, atoms numbered as in the SMILES, hydrogens last, ±0.4 kJ/mol):

CCO[C@@]1(C(F)(F)F)N[C@@H](OC)[C@H](Br)N1P(C)C

| conformer | shape | ΔE (kJ/mol) |
| --- | --- | --- |
| 1 | C1-C2-O3-C4 -159°; C2-O3-C4-C5 -64°; O3-C4-C5-F6 -167°; N9-C10-O11-C12 -64°; C13-N15-P16-C17 53° | 0.00 |
| 2 | C1-C2-O3-C4 -167°; C2-O3-C4-C5 -173°; O3-C4-C5-F6 -178°; N9-C10-O11-C12 52°; C13-N15-P16-C17 -76° | 2.10 |
| 3 | C1-C2-O3-C4 -160°; C2-O3-C4-C5 -65°; O3-C4-C5-F6 -40°; N9-C10-O11-C12 -65°; C13-N15-P16-C17 -161° | 10.82 |
| 4 | C1-C2-O3-C4 -157°; C2-O3-C4-C5 -66°; O3-C4-C5-F6 76°; N9-C10-O11-C12 -65°; C13-N15-P16-C17 -66° | 21.53 |
| 5 | C1-C2-O3-C4 -163°; C2-O3-C4-C5 -68°; O3-C4-C5-F6 77°; N9-C10-O11-C12 52°; C13-N15-P16-C17 -62° | 24.65 |

CCO[C@@]1(C(F)(F)F)N[C@H](OC)[C@H](Br)N1P(C)C

| conformer | shape | ΔE (kJ/mol) |
| --- | --- | --- |
| 1 | C1-C2-O3-C4 -159°; C2-O3-C4-C5 -61°; O3-C4-C5-F6 -167°; N9-C10-O11-C12 74°; C13-N15-P16-C17 -48° | 0.00 |
| 2 | C1-C2-O3-C4 180°; C2-O3-C4-C5 -167°; O3-C4-C5-F6 -169°; N9-C10-O11-C12 76°; C13-N15-P16-C17 -103° | 1.44 |
| 3 | C1-C2-O3-C4 -167°; C2-O3-C4-C5 -55°; O3-C4-C5-F6 -42°; N9-C10-O11-C12 174°; C13-N15-P16-C17 54° | 9.69 |
| 4 | C1-C2-O3-C4 117°; C2-O3-C4-C5 -72°; O3-C4-C5-F6 74°; N9-C10-O11-C12 174°; C13-N15-P16-C17 147° | 10.62 |